# Bonds broken and formed, computed (isolated molecules, 298.15 K, bond dissociation enthalpies in kcal/mol, from a machine-learned potential, ±0.6 kcal/mol)

O=c1ccoc(-c2ccc([N+](=O)[O-])cc2)c1 + C (methane) -> Cc1ccc(-c2cc(=O)cco2)cc1 + O=[NH+][O-]; broken C-N in O=c1ccoc(-c2ccc([N+](=O)[O-])cc2)c1 72.5, C-H in C (methane) 104.7; formed C-C in Cc1ccc(-c2cc(=O)cco2)cc1 104.0, N-H in O=[NH+][O-] 70.4; ΔH 177.2 - 174.4 = 2.8 kcal/mol